## Bond dissociation enthalpy by substituent, computed (isolated molecules, 298.15 K, ±0.5 kcal/mol)

{"substituent": "hydroxy", "molecule": "CC(C)(C)CNc1cccc(O)c1", "product": "CC(C)(C)C[N]c1cccc(O)c1 + [H]", "bond_dissociation_enthalpy_kcal_per_mol": 87.1}
{"substituent": "H", "molecule": "CC(C)(C)CNc1ccccc1", "product": "CC(C)(C)C[N]c1ccccc1 + [H]", "bond_dissociation_enthalpy_kcal_per_mol": 86.8}
{"substituent": "bromo", "molecule": "CC(C)(C)CNc1cccc(Br)c1", "product": "CC(C)(C)C[N]c1cccc(Br)c1 + [H]", "bond_dissociation_enthalpy_kcal_per_mol": 87.7}
{"substituent": "ethyl", "molecule": "CCc1cccc(NCC(C)(C)C)c1", "product": "CCc1cccc([N]CC(C)(C)C)c1 + [H]", "bond_dissociation_enthalpy_kcal_per_mol": 86.6}
{"substituent": "acetyl", "molecule": "CC(=O)c1cccc(NCC(C)(C)C)c1", "product": "CC(=O)c1cccc([N]CC(C)(C)C)c1 + [H]", "bond_dissociation_enthalpy_kcal_per_mol": 87.7}

{"substituent": "H", "molecule": "CC(N=O)c1cccs1", "product": "[CH3] + O=N[CH]c1cccs1", "bond_dissociation_enthalpy_kcal_per_mol": 57.9}
{"substituent": "4-nitrophenyl", "molecule": "O=NC(Cc1ccc([N+](=O)[O-])cc1)c1cccs1", "product": "O=N[CH]c1cccs1 + [CH2]c1ccc([N+](=O)[O-])cc1", "bond_dissociation_enthalpy_kcal_per_mol": 45.1}
{"substituent": "methylsulfonyl", "molecule": "CS(=O)(=O)CC(N=O)c1cccs1", "product": "[CH2]S(C)(=O)=O + O=N[CH]c1cccs1", "bond_dissociation_enthalpy_kcal_per_mol": 59.5}
{"substituent": "ethynyl", "molecule": "C#CCC(N=O)c1cccs1", "product": "C#C[CH2] + O=N[CH]c1cccs1", "bond_dissociation_enthalpy_kcal_per_mol": 45.4}
{"substituent": "formyl", "molecule": "O=CCC(N=O)c1cccs1", "product": "[CH2]C=O + O=N[CH]c1cccs1", "bond_dissociation_enthalpy_kcal_per_mol": 50.2}

{"substituent": "cyclobutyl", "molecule": "CN(CC1CCC1)C(=O)CCCl", "product": "C[N]C(=O)CCCl + [CH2]C1CCC1", "bond_dissociation_enthalpy_kcal_per_mol": 89.8}
{"substituent": "ethynyl", "molecule": "C#CCN(C)C(=O)CCCl", "product": "C#C[CH2] + C[N]C(=O)CCCl", "bond_dissociation_enthalpy_kcal_per_mol": 77.2}
{"substituent": "hydroxy", "molecule": "CN(CO)C(=O)CCCl", "product": "C[N]C(=O)CCCl + [CH2]O", "bond_dissociation_enthalpy_kcal_per_mol": 92.2}
{"substituent": "methoxycarbonyl", "molecule": "COC(=O)CN(C)C(=O)CCCl", "product": "[CH2]C(=O)OC + C[N]C(=O)CCCl", "bond_dissociation_enthalpy_kcal_per_mol": 86.5}
{"substituent": "4-methylphenyl", "molecule": "Cc1ccc(CN(C)C(=O)CCCl)cc1", "product": "[CH2]c1ccc(C)cc1 + C[N]C(=O)CCCl", "bond_dissociation_enthalpy_kcal_per_mol": 78.7}